## Isomers, computed (gas phase, 298.15 K)

### C14H20OSi (±3 kJ/mol)

isomer	ΔH relative to the lowest isomer listed (kJ/mol)
C[Si](C)(C)[C@]1(C=O)CCc2ccccc2C1	0
C[Si](C)(C)[C@H]1CC[C@H]1C(=O)c1ccccc1	82

### C17H26N4O2 (±1.4 kJ/mol)

isomer	ΔH relative to the lowest isomer listed (kJ/mol)
C[C@H]([C@H]1CC[C@@H]2CCCN(/C=C/c3c[nH]cn3)[C@@H]2CC1)[N+](=O)[O-]	0
C[C@H]([C@H]1CC[C@H]2CCCN(/C=C\c3c[nH]cn3)[C@@H]2CC1)[N+](=O)[O-]	11
C[C@H]([C@H]1CC[C@@H]2CCCN(/C=C\c3c[nH]cn3)[C@@H]2CC1)[N+](=O)[O-]	16
C[C@H]([C@H]1CC[C@@H]2CCCN(/C=C\c3c[nH]cn3)[C@H]2CC1)[N+](=O)[O-]	18

### C9H12O (±0.8 kJ/mol)

isomer	ΔH relative to the lowest isomer listed (kJ/mol)
C=CC/C=C/OCC#CC	0
C=CC/C=C\OCC#CC	5

### C8H14BBrN4O3S (±1.2 kJ/mol)

isomer	ΔH relative to the lowest isomer listed (kJ/mol)
CN(C)[C@@]1(B(O)O)C[C@H](O[C@H](Br)c2nnsn2)C1	0
CN(C)[C@@]1(B(O)O)C[C@@H](O[C@H](Br)c2nnsn2)C1	2